Reaction energies, calculated (isolated molecules, 298.15 K, machine-learned potential, ±2 kJ/mol)

| reaction | reaction enthalpy (kJ/mol) | ΔG (kJ/mol) |
| --- | --- | --- |
| OCCC(O)S + methane (C) → 1-propanol (CCCO) + OCS | 34.2 | 22.9 |
| OCCC(O)S + methane (C) → CC(O)S + ethanol (CCO) | 16.0 | 5.6 |
| C#CCC(C)(OC)OC + hydrogen ([H][H]) → C=CCC(C)(OC)OC | -167.6 | -130.8 |
| C#CCC(C)(OC)OC + chlorine (ClCl) → C#CC(Cl)C(C)(OC)OC + hydrogen chloride (Cl) | -102.7 | -99.7 |